Calculated conformers (isolated molecules, atoms numbered as in the SMILES, hydrogens last, ±0.1 kcal/mol)

**CP(C)N(C(=O)C[C@@H](NO)[C@H](N)S(N)(=O)=O)c1cccnn1**

| conformer | shape | relative energy (kcal/mol) |
| --- | --- | --- |
| 1 | C1-P2-N4-C5 176°; P2-N4-C5-O6 3°; N4-C5-C7-C8 120°; C5-C7-C8-N9 -53°; C7-C8-N9-O10 -150°; hydrogen bond N9-H···N22 2.22 Å; hydrogen bond O10-H···O16 1.88 Å; hydrogen bond N12-H···O6 2.17 Å; hydrogen bond N14-H···O6 2.21 Å | 0.00 |
| 2 | C1-P2-N4-C5 138°; P2-N4-C5-O6 -167°; N4-C5-C7-C8 70°; C5-C7-C8-N9 52°; C7-C8-N9-O10 -179°; hydrogen bond N14-H···O10 2.06 Å | 1.37 |
| 3 | C1-P2-N4-C5 -178°; P2-N4-C5-O6 1°; N4-C5-C7-C8 -168°; C5-C7-C8-N9 62°; C7-C8-N9-O10 54° | 1.47 |
| 4 | C1-P2-N4-C5 51°; P2-N4-C5-O6 9°; N4-C5-C7-C8 -179°; C5-C7-C8-N9 135°; C7-C8-N9-O10 -150°; hydrogen bond N14-H···O6 2.03 Å | 2.73 |
| 5 | C1-P2-N4-C5 47°; P2-N4-C5-O6 5°; N4-C5-C7-C8 98°; C5-C7-C8-N9 -63°; C7-C8-N9-O10 -82°; hydrogen bond N9-H···N12 2.15 Å | 2.90 |

**COC(=O)[C@@H]1CCC=C1c1ccc(C#N)cc1**

| conformer | shape | relative energy (kcal/mol) |
| --- | --- | --- |
| 1 | C1-O2-C3-O4 -1°; O2-C3-C5-C6 49°; C8-C9-C10-C11 -171° | 0.00 |
| 2 | C1-O2-C3-O4 1°; O2-C3-C5-C6 -128°; C8-C9-C10-C11 -172° | 0.20 |
| 3 | C1-O2-C3-O4 1°; O2-C3-C5-C6 -124°; C8-C9-C10-C11 11° | 0.21 |
| 4 | C1-O2-C3-O4 2°; O2-C3-C5-C6 -152°; C8-C9-C10-C11 -15° | 0.24 |

**CS[C@@H]1CC(=O)N(CN)C1**

| conformer | shape | relative energy (kcal/mol) |
| --- | --- | --- |
| 1 | C1-S2-C3-C4 -68°; C5-N7-C8-N9 -76°; N7-C8-N9-H19 -59° | 0.00 |
| 2 | C1-S2-C3-C4 -178°; C5-N7-C8-N9 -76°; N7-C8-N9-H19 62° | 0.02 |
| 3 | C1-S2-C3-C4 58°; C5-N7-C8-N9 85°; N7-C8-N9-H19 59° | 0.39 |
| 4 | C1-S2-C3-C4 -67°; C5-N7-C8-N9 70°; N7-C8-N9-H19 -60° | 0.58 |
| 5 | C1-S2-C3-C4 -71°; C5-N7-C8-N9 82°; N7-C8-N9-H19 -61° | 0.64 |

**C#CC[C@@H]1CC[C@@H](S)C1**

| conformer | shape | relative energy (kcal/mol) |
| --- | --- | --- |
| 1 | C2-C3-C4-C5 58°; C6-C7-S8-H19 170° | 0.00 |
| 2 | C2-C3-C4-C5 65°; C6-C7-S8-H19 62° | 0.03 |
| 3 | C2-C3-C4-C5 64°; C6-C7-S8-H19 -66° | 0.08 |
| 4 | C2-C3-C4-C5 64°; C6-C7-S8-H19 -179° | 0.12 |
| 5 | C2-C3-C4-C5 -64°; C6-C7-S8-H19 -178° | 0.56 |

**C#CC[C@@H]1CC[C@H](S)C1**

| conformer | shape | relative energy (kcal/mol) |
| --- | --- | --- |
| 1 | C2-C3-C4-C5 60°; C6-C7-S8-H19 -59° | 0.00 |
| 2 | C2-C3-C4-C5 61°; C6-C7-S8-H19 -75° | 0.14 |
| 3 | C2-C3-C4-C5 56°; C6-C7-S8-H19 64° | 0.16 |
| 4 | C2-C3-C4-C5 60°; C6-C7-S8-H19 -179° | 0.24 |
| 5 | C2-C3-C4-C5 -62°; C6-C7-S8-H19 177° | 0.44 |

**CCNS(=O)(=O)[C@@H](N(C)COC)C(C)(C)[C@@]1([N+](=O)[O-])C[C@H]1C#N**

| conformer | shape | relative energy (kcal/mol) |
| --- | --- | --- |
| 1 | C1-C2-N3-S4 168°; C2-N3-S4-O5 -176°; N3-S4-C7-N8 64°; S4-C7-N8-C9 61°; C7-N8-C10-O11 90°; hydrogen bond N3-H···O11 2.01 Å | 0.00 |
| 2 | C1-C2-N3-S4 94°; C2-N3-S4-O5 -171°; N3-S4-C7-N8 52°; S4-C7-N8-C9 -95°; C7-N8-C10-O11 -91°; hydrogen bond N3-H···O11 2.09 Å | 1.45 |
| 3 | C1-C2-N3-S4 175°; C2-N3-S4-O5 18°; N3-S4-C7-N8 162°; S4-C7-N8-C9 46°; C7-N8-C10-O11 -73° | 8.73 |
| 4 | C1-C2-N3-S4 -180°; C2-N3-S4-O5 0°; N3-S4-C7-N8 -76°; S4-C7-N8-C9 51°; C7-N8-C10-O11 -161° | 10.31 |
| 5 | C1-C2-N3-S4 173°; C2-N3-S4-O5 -82°; N3-S4-C7-N8 169°; S4-C7-N8-C9 43°; C7-N8-C10-O11 -60° | 10.37 |